**Calculated conformers (gas phase, atoms numbered as in the SMILES, hydrogens last, from a machine-learned potential, ±0.004 eV)**

NCCNC(=O)CCO:

conformer: shape | relative energy (eV)
1: H10-N1-C2-C3 169°; N1-C2-C3-N4 -55°; C2-C3-N4-C5 -153°; C3-N4-C5-O6 4°; N4-C5-C7-C8 -153°; hydrogen bond O9-H···O6 1.99 Å | 0.000
2: H10-N1-C2-C3 -169°; N1-C2-C3-N4 55°; C2-C3-N4-C5 150°; C3-N4-C5-O6 1°; N4-C5-C7-C8 -160°; hydrogen bond O9-H···O6 1.99 Å | 0.001
3: H10-N1-C2-C3 -77°; N1-C2-C3-N4 59°; C2-C3-N4-C5 81°; C3-N4-C5-O6 2°; N4-C5-C7-C8 -174°; hydrogen bond O9-H···O6 2.06 Å | 0.057
4: H10-N1-C2-C3 -71°; N1-C2-C3-N4 178°; C2-C3-N4-C5 -81°; C3-N4-C5-O6 -4°; N4-C5-C7-C8 159°; hydrogen bond O9-H···O6 2.02 Å | 0.082
5: H10-N1-C2-C3 58°; N1-C2-C3-N4 62°; C2-C3-N4-C5 81°; C3-N4-C5-O6 2°; N4-C5-C7-C8 -160°; hydrogen bond O9-H···O6 2.02 Å | 0.092

O=S(=O)(NC1(C(F)(F)F)CCNCC1)c1nnco1:

1: O1-S2-N4-C5 -178°; S2-N4-C5-C6 104°; N4-C5-C6-F7 52°; O1-S2-C15-N16 -146°; N4 on C5 equatorial; C6 on C5 axial | 0.000
2: O1-S2-N4-C5 -22°; S2-N4-C5-C6 -166°; N4-C5-C6-F7 65°; O1-S2-C15-N16 120°; N4 on C5 equatorial; C6 on C5 axial | 0.010
3: O1-S2-N4-C5 -16°; S2-N4-C5-C6 -72°; N4-C5-C6-F7 -63°; O1-S2-C15-N16 154° | 0.109
4: O1-S2-N4-C5 16°; S2-N4-C5-C6 -90°; N4-C5-C6-F7 59°; O1-S2-C15-N16 -107° | 0.111
5: O1-S2-N4-C5 16°; S2-N4-C5-C6 72°; N4-C5-C6-F7 179°; O1-S2-C15-N16 12°; hydrogen bond N4-H···N12 2.28 Å | 0.113

O=C[C@H]1CCC(=O)[C@H](CO)C1:

1: O1-C2-C3-C4 4°; C6-C8-C9-O10 -62°; C8-C9-O10-H21 69°; hydrogen bond O10-H···O7 2.15 Å | 0.000
2: O1-C2-C3-C4 -128°; C6-C8-C9-O10 -61°; C8-C9-O10-H21 69°; hydrogen bond O10-H···O7 2.16 Å | 0.003
3: O1-C2-C3-C4 -131°; C6-C8-C9-O10 62°; C8-C9-O10-H21 -66°; hydrogen bond O10-H···O7 2.13 Å | 0.021
4: O1-C2-C3-C4 3°; C6-C8-C9-O10 177°; C8-C9-O10-H21 -80° | 0.128

O=C[C@H]1CCC(=O)[C@@H](CO)C1:

1: O1-C2-C3-C4 -123°; C6-C8-C9-O10 -62°; C8-C9-O10-H21 67°; hydrogen bond O10-H···O7 2.14 Å | 0.000
2: O1-C2-C3-C4 2°; C6-C8-C9-O10 62°; C8-C9-O10-H21 -69°; hydrogen bond O10-H···O7 2.17 Å | 0.001
3: O1-C2-C3-C4 0°; C6-C8-C9-O10 -176°; C8-C9-O10-H21 179° | 0.084
4: O1-C2-C3-C4 114°; C6-C8-C9-O10 -176°; C8-C9-O10-H21 178° | 0.117

C[S@](=O)[C@H]1C[C@H]2CCC[C@@H]1C2:

1: C1-S2-C4-C5 69°; C5 on C6 axial; C4 on C10 axial | 0.000
2: C1-S2-C4-C5 73° | 0.213
3: C1-S2-C4-C5 -57°; C5 on C6 axial; C4 on C10 axial | 0.249
4: C1-S2-C4-C5 -180° | 0.262

C#CCCC(=O)/N=C/C#CC:

1: C2-C3-C4-C5 180°; C3-C4-C5-O6 5°; C4-C5-N7-C8 140° | 0.000
2: C2-C3-C4-C5 58°; C3-C4-C5-O6 -136°; C4-C5-N7-C8 -130° | 0.008
3: C2-C3-C4-C5 70°; C3-C4-C5-O6 21°; C4-C5-N7-C8 139° | 0.017
4: C2-C3-C4-C5 69°; C3-C4-C5-O6 23°; C4-C5-N7-C8 138° | 0.017
5: C2-C3-C4-C5 180°; C3-C4-C5-O6 -105°; C4-C5-N7-C8 142° | 0.051